# Electron affinities of radicals (computed, isolated molecules, 298.15 K, machine-learned potential, ±0.6 kcal/mol)

radical: anion; electron affinity (kcal/mol)
O=C1[CH]C(Cc2ccccc2)CO1: O=C1[CH-]C(Cc2ccccc2)CO1; 45.0
CC#CC[S]: CC#CC[S-]; 49.5
[O]CC(Cl)c1ccc(Cl)cc1: [O-]CC(Cl)c1ccc(Cl)cc1; 61.3
[C]#CCc1cc(-c2ccc(Cl)cc2)[nH]n1: [C-]#CCc1cc(-c2ccc(Cl)cc2)[nH]n1; 72.2
C#CCC1=N[N]C(c2ccc(Cl)cc2)=C1: C#CCc1cc(-c2ccc(Cl)cc2)[n-]n1; 72.2